Conformers (calculated, isolated molecules, atoms numbered as in the SMILES, hydrogens last, machine-learned potential, ±0.4 kJ/mol)

COC(=O)/C=C\c1cccc(CCO)c1

conformer: shape | ΔE (kJ/mol)
1: C1-O2-C3-O4 -2°; O2-C3-C5-C6 -150°; C5-C6-C7-C8 -138°; C10-C11-C12-C13 99°; C11-C12-C13-O14 67°; hydrogen bond O14-H···O4 2.01 Å | 0.00
2: C1-O2-C3-O4 0°; O2-C3-C5-C6 178°; C5-C6-C7-C8 -145°; C10-C11-C12-C13 99°; C11-C12-C13-O14 -62° | 10.89
3: C1-O2-C3-O4 0°; O2-C3-C5-C6 179°; C5-C6-C7-C8 0°; C10-C11-C12-C13 95°; C11-C12-C13-O14 -62° | 13.37
4: C1-O2-C3-O4 4°; O2-C3-C5-C6 45°; C5-C6-C7-C8 39°; C10-C11-C12-C13 81°; C11-C12-C13-O14 62° | 16.91

CC(=O)Nc1ccncc1N(C)[C@@H]1NCN[C@@H]2CCS[C@H]12

1: C1-C2-N4-C5 -169°; C2-N4-C5-C6 -9°; C9-C10-N11-C12 -75°; C10-N11-C13-N14 175°; N11 on C13 equatorial; C18 on C17 equatorial; S20 on C21 axial | 0.00
2: C1-C2-N4-C5 -171°; C2-N4-C5-C6 -10°; C9-C10-N11-C12 -75°; C10-N11-C13-N14 174°; N11 on C13 equatorial; C18 on C17 equatorial; S20 on C21 axial | 3.40
3: C1-C2-N4-C5 -177°; C2-N4-C5-C6 2°; C9-C10-N11-C12 53°; C10-N11-C13-N14 -43°; N11 on C13 equatorial; C18 on C17 equatorial; S20 on C21 axial | 6.77
4: C1-C2-N4-C5 174°; C2-N4-C5-C6 5°; C9-C10-N11-C12 58°; C10-N11-C13-N14 65°; N11 on C13 equatorial; C18 on C17 equatorial; S20 on C21 axial | 15.86
5: C1-C2-N4-C5 178°; C2-N4-C5-C6 7°; C9-C10-N11-C12 57°; C10-N11-C13-N14 63°; N11 on C13 equatorial; C18 on C17 equatorial; S20 on C21 axial | 16.23

CC(=O)Nc1ccncc1N(C)[C@@H]1NCN[C@H]2CCS[C@@H]21

1: C1-C2-N4-C5 -173°; C2-N4-C5-C6 -3°; C9-C10-N11-C12 -75°; C10-N11-C13-N14 -171°; N11 on C13 axial; C18 on C17 equatorial; S20 on C21 equatorial | 0.00
2: C1-C2-N4-C5 179°; C2-N4-C5-C6 -6°; C9-C10-N11-C12 -40°; C10-N11-C13-N14 -78° | 8.94
3: C1-C2-N4-C5 178°; C2-N4-C5-C6 -5°; C9-C10-N11-C12 -42°; C10-N11-C13-N14 -79° | 9.15
4: C1-C2-N4-C5 178°; C2-N4-C5-C6 2°; C9-C10-N11-C12 65°; C10-N11-C13-N14 56° | 12.09

CC(=O)Nc1ccncc1N(C)[C@@H]1NCN[C@H]2CCS[C@H]21

1: C1-C2-N4-C5 179°; C2-N4-C5-C6 6°; C9-C10-N11-C12 54°; C10-N11-C13-N14 60°; N11 on C13 equatorial; C18 on C17 axial; S20 on C21 equatorial | 0.00
2: C1-C2-N4-C5 -180°; C2-N4-C5-C6 -1°; C9-C10-N11-C12 78°; C10-N11-C13-N14 -37°; N11 on C13 axial; C18 on C17 equatorial; S20 on C21 axial | 8.96
3: C1-C2-N4-C5 173°; C2-N4-C5-C6 6°; C9-C10-N11-C12 73°; C10-N11-C13-N14 69° | 14.95
4: C1-C2-N4-C5 178°; C2-N4-C5-C6 -8°; C9-C10-N11-C12 102°; C10-N11-C13-N14 -96°; hydrogen bond N4-H···N14 1.90 Å | 17.77